# Enthalpies of isomers (calculated, gas phase, 298.15 K, ±0.2 kcal/mol)

## C6H13OPSi

| isomer | relative enthalpy (kcal/mol) |
| --- | --- |
| CP(C)CC(=O)/C=C\[SiH3] | 0.0 |
| CP(C)CC(=O)/C=C/[SiH3] | 1.3 |

## C8H11F3O2

| isomer | relative enthalpy (kcal/mol) |
| --- | --- |
| CC(=O)[C@H]1CCC[C@@H](C(F)(F)F)O1 | 0.0 |
| CC(=O)[C@H]1CCC[C@H](C(F)(F)F)O1 | 2.4 |

## C11H16O2S

| isomer | relative enthalpy (kcal/mol) |
| --- | --- |
| C=C[C@H](S/C=C/C1CCC1)C(=O)OC | 0.0 |
| C=C[C@H](S/C=C\C1CCC1)C(=O)OC | 0.1 |

## C8H8F3NO3

| isomer | relative enthalpy (kcal/mol) |
| --- | --- |
| N#C[C@]1(OC(F)(F)F)CC[C@H](C(=O)O)C1 | 0.0 |
| N#C[C@]1(OC(F)(F)F)CC[C@@H](C(=O)O)C1 | 0.9 |